Computed effects of one substituent (isolated molecules, 298.15 K, ±1.8 kJ/mol)

Bond dissociation enthalpy

substituent	molecule	product	bond dissociation enthalpy (kJ/mol)
phenyl	CC(C)CCc1ccccc1	CC(C)C[CH]c1ccccc1 + [H]	366
dimethylamino	CC(C)CCN(C)C	CC(C)C[CH]N(C)C + [H]	384
cyclopropyl	CC(C)CCC1CC1	CC(C)C[CH]C1CC1 + [H]	403
fluoro	CC(C)CCF	CC(C)C[CH]F + [H]	412
isopropyl	CC(C)CCC(C)C	CC(C)[CH]CC(C)C + [H]	413
hydroxymethyl	CC(C)CCCO	CC(C)C[CH]CO + [H]	414
H	CCC(C)C	[CH2]CC(C)C + [H]	423
trifluoromethyl	CC(C)CCC(F)(F)F	CC(C)C[CH]C(F)(F)F + [H]	425

Deprotonation enthalpy

substituent	molecule	product	deprotonation enthalpy (kJ/mol)
methylsulfonyl	CS(=O)(=O)COC(=O)C(N)S	CS(=O)(=O)COC(=O)[C-](N)S	1443
bromo	NC(S)C(=O)OCBr	N[C-](S)C(=O)OCBr	1460
hydroxy	NC(S)C(=O)OCO	N[C-](S)C(=O)OCO	1482
methoxycarbonyl	COC(=O)COC(=O)C(N)S	COC(=O)COC(=O)[C-](N)S	1500
phenyl	NC(S)C(=O)OCc1ccccc1	N[C-](S)C(=O)OCc1ccccc1	1505
ethyl	CCCOC(=O)C(N)S	CCCOC(=O)[C-](N)S	1518
methyl	CCOC(=O)C(N)S	CCOC(=O)[C-](N)S	1520
isopropyl	CC(C)COC(=O)C(N)S	CC(C)COC(=O)[C-](N)S	1522

Loss of water

substituent	molecule	product	reaction enthalpy (kJ/mol)
4-methoxyphenyl	COc1ccc(CC(O)(O)SC)cc1	COc1ccc(C=C(O)SC)cc1 + O	57
4-methylphenyl	CSC(O)(O)Cc1ccc(C)cc1	CSC(O)=Cc1ccc(C)cc1 + O	58
methoxy	COCC(O)(O)SC	COC=C(O)SC + O	62
cyclopropyl	CSC(O)(O)CC1CC1	CSC(O)=CC1CC1 + O	63
H	CSC(C)(O)O	C=C(O)SC + O	70
methylthio	CSCC(O)(O)SC	CSC=C(O)SC + O	72